# Torsional energies, computed (gas phase, the rest relaxed at each angle, atoms numbered as in the SMILES, hydrogens last, machine-learned potential, ±0.4 kJ/mol)

## FCc1ncccn1

| F1-C2-C3-N4 angle (degrees) | relative energy (kJ/mol) |
| --- | --- |
| 0 | 0 |
| 30 | 1 |
| 60 | 0 |
| 90 | 0 |
| 120 | 0 |
| 150 | 1 |
| 180 | 0 |
| 210 | 1 |
| 240 | 0 |
| 270 | 0 |
| 300 | 0 |
| 330 | 1 |

## NC(=O)C1C=COC=C1

| N1-C2-C4-C5 angle (degrees) | relative energy (kJ/mol) |
| --- | --- |
| 0 | 2 |
| 30 | 0 |
| 60 | 2 |
| 90 | 0 |
| 120 | 1 |
| 150 | 6 |
| 180 | 10 |
| 210 | 6 |
| 240 | 1 |
| 270 | 0 |
| 300 | 2 |
| 330 | 0 |

## N[C@@H](F)c1ccccc1

| N1-C2-C4-C5 angle (degrees) | relative energy (kJ/mol) |
| --- | --- |
| 0 | 4 |
| 30 | 0 |
| 60 | 1 |
| 90 | 3 |
| 120 | 6 |
| 150 | 9 |
| 180 | 4 |
| 210 | 0 |
| 240 | 1 |
| 270 | 3 |
| 300 | 6 |
| 330 | 9 |

## COc1ccco1

| C1-O2-C3-C4 angle (degrees) | relative energy (kJ/mol) |
| --- | --- |
| 0 | 0 |
| 30 | 5 |
| 60 | 11 |
| 90 | 9 |
| 120 | 6 |
| 150 | 6 |
| 180 | 6 |
| 210 | 6 |
| 240 | 6 |
| 270 | 9 |
| 300 | 11 |
| 330 | 5 |

## CCC1=CC(=O)OC1=O

| C1-C2-C3-C4 angle (degrees) | relative energy (kJ/mol) |
| --- | --- |
| 0 | 0 |
| 30 | 3 |
| 60 | 6 |
| 90 | 3 |
| 120 | 2 |
| 150 | 9 |
| 180 | 15 |
| 210 | 9 |
| 240 | 2 |
| 270 | 3 |
| 300 | 6 |
| 330 | 3 |